Conformers (calculated, isolated molecules, atoms numbered as in the SMILES, hydrogens last, ±0.4 kJ/mol):

**C#CCCC(=O)O[C@@H](F)C=C**

conformer,shape,ΔE (kJ/mol)
1,C2-C3-C4-C5 178°; C3-C4-C5-O6 -2°; C4-C5-O7-C8 -177°; C5-O7-C8-F9 83°; O7-C8-C10-C11 125°,0.0
2,C2-C3-C4-C5 71°; C3-C4-C5-O6 23°; C4-C5-O7-C8 -174°; C5-O7-C8-F9 84°; O7-C8-C10-C11 125°,1.9
3,C2-C3-C4-C5 178°; C3-C4-C5-O6 -1°; C4-C5-O7-C8 -177°; C5-O7-C8-F9 83°; O7-C8-C10-C11 11°,2.4
4,C2-C3-C4-C5 -58°; C3-C4-C5-O6 130°; C4-C5-O7-C8 -179°; C5-O7-C8-F9 84°; O7-C8-C10-C11 122°,3.8
5,C2-C3-C4-C5 179°; C3-C4-C5-O6 -1°; C4-C5-O7-C8 -180°; C5-O7-C8-F9 146°; O7-C8-C10-C11 115°,4.0

**C=C[C@@H](Br)OC(=O)CC#CC**

conformer,shape,ΔE (kJ/mol)
1,C1-C2-C3-Br4 113°; C2-C3-O5-C6 156°; C3-O5-C6-O7 -4°; O5-C6-C8-C9 173°,0.0
2,C1-C2-C3-Br4 -121°; C2-C3-O5-C6 156°; C3-O5-C6-O7 -4°; O5-C6-C8-C9 173°,0.1
3,C1-C2-C3-Br4 113°; C2-C3-O5-C6 156°; C3-O5-C6-O7 -1°; O5-C6-C8-C9 53°,1.0
4,C1-C2-C3-Br4 7°; C2-C3-O5-C6 152°; C3-O5-C6-O7 -5°; O5-C6-C8-C9 170°,5.3
5,C1-C2-C3-Br4 10°; C2-C3-O5-C6 152°; C3-O5-C6-O7 -2°; O5-C6-C8-C9 55°,6.0

**C=C[C@@H](Br)OC(=O)C[C@@H]1CO1**

conformer,shape,ΔE (kJ/mol)
1,C1-C2-C3-Br4 -128°; C2-C3-O5-C6 149°; C3-O5-C6-O7 -1°; O5-C6-C8-C9 17°; C6-C8-C9-C10 139°,0.0
2,C1-C2-C3-Br4 113°; C2-C3-O5-C6 158°; C3-O5-C6-O7 -4°; O5-C6-C8-C9 177°; C6-C8-C9-C10 -95°,0.1
3,C1-C2-C3-Br4 113°; C2-C3-O5-C6 156°; C3-O5-C6-O7 0°; O5-C6-C8-C9 108°; C6-C8-C9-C10 35°,2.0
4,C1-C2-C3-Br4 113°; C2-C3-O5-C6 155°; C3-O5-C6-O7 -3°; O5-C6-C8-C9 34°; C6-C8-C9-C10 141°,2.2
5,C1-C2-C3-Br4 -121°; C2-C3-O5-C6 155°; C3-O5-C6-O7 -2°; O5-C6-C8-C9 -168°; C6-C8-C9-C10 153°,2.2

**C=C[C@@H](Br)OC(=O)C[C@H]1CO1**

conformer,shape,ΔE (kJ/mol)
1,C1-C2-C3-Br4 -122°; C2-C3-O5-C6 156°; C3-O5-C6-O7 -4°; O5-C6-C8-C9 159°; C6-C8-C9-C10 -152°,0.0
2,C1-C2-C3-Br4 113°; C2-C3-O5-C6 156°; C3-O5-C6-O7 -4°; O5-C6-C8-C9 155°; C6-C8-C9-C10 -151°,0.0
3,C1-C2-C3-Br4 114°; C2-C3-O5-C6 156°; C3-O5-C6-O7 -3°; O5-C6-C8-C9 175°; C6-C8-C9-C10 97°,0.1
4,C1-C2-C3-Br4 -121°; C2-C3-O5-C6 156°; C3-O5-C6-O7 -5°; O5-C6-C8-C9 178°; C6-C8-C9-C10 91°,0.2
5,C1-C2-C3-Br4 -122°; C2-C3-O5-C6 153°; C3-O5-C6-O7 -3°; O5-C6-C8-C9 40°; C6-C8-C9-C10 88°,3.1

**C=C[C@@H](Br)OC(=O)CC=O**

conformer,shape,ΔE (kJ/mol)
1,C1-C2-C3-Br4 114°; C2-C3-O5-C6 158°; C3-O5-C6-O7 -3°; O5-C6-C8-C9 170°; C6-C8-C9-O10 -136°,0.0
2,C1-C2-C3-Br4 -130°; C2-C3-O5-C6 144°; C3-O5-C6-O7 -1°; O5-C6-C8-C9 70°; C6-C8-C9-O10 1°,0.5
3,C1-C2-C3-Br4 113°; C2-C3-O5-C6 156°; C3-O5-C6-O7 1°; O5-C6-C8-C9 81°; C6-C8-C9-O10 1°,0.9
4,C1-C2-C3-Br4 113°; C2-C3-O5-C6 157°; C3-O5-C6-O7 -3°; O5-C6-C8-C9 -179°; C6-C8-C9-O10 142°,1.0
5,C1-C2-C3-Br4 -120°; C2-C3-O5-C6 156°; C3-O5-C6-O7 -3°; O5-C6-C8-C9 -179°; C6-C8-C9-O10 141°,1.4

**C=C[C@@H](Br)OC(=O)CCC(C)=O**

conformer,shape,ΔE (kJ/mol)
1,C1-C2-C3-Br4 114°; C2-C3-O5-C6 158°; C3-O5-C6-O7 -2°; O5-C6-C8-C9 167°; C6-C8-C9-C10 -66°,0.0
2,C1-C2-C3-Br4 -124°; C2-C3-O5-C6 150°; C3-O5-C6-O7 -4°; O5-C6-C8-C9 -37°; C6-C8-C9-C10 77°,2.3
3,C1-C2-C3-Br4 112°; C2-C3-O5-C6 156°; C3-O5-C6-O7 -4°; O5-C6-C8-C9 178°; C6-C8-C9-C10 68°,3.0
4,C1-C2-C3-Br4 -121°; C2-C3-O5-C6 157°; C3-O5-C6-O7 -3°; O5-C6-C8-C9 180°; C6-C8-C9-C10 -179°,5.1
5,C1-C2-C3-Br4 113°; C2-C3-O5-C6 156°; C3-O5-C6-O7 -3°; O5-C6-C8-C9 177°; C6-C8-C9-C10 -179°,5.3